## Calculated bond dissociation enthalpies (isolated molecules, 298.15 K, ±0.4 kcal/mol)

### C=C(CC)C1CC1

{"bond": "C-C", "radicals_formed": "C=[C]C1CC1 + ethyl radical, [CH2]C", "bond_dissociation_enthalpy_kcal_per_mol": 96.7}
{"bond": "C-C", "radicals_formed": "[CH2]C(=C)C1CC1 + methyl radical, [CH3]", "bond_dissociation_enthalpy_kcal_per_mol": 76.8}
{"bond": "C-C", "radicals_formed": "C=[C]CC + [CH]1CC1", "bond_dissociation_enthalpy_kcal_per_mol": 107.5}
{"bond": "C-H", "radicals_formed": "[CH]=C(CC)C1CC1 + hydrogen atom, [H]", "bond_dissociation_enthalpy_kcal_per_mol": 111.8}
{"bond": "C-H", "radicals_formed": "C=C([CH]C)C1CC1 + hydrogen atom, [H]", "bond_dissociation_enthalpy_kcal_per_mol": 86.6}
{"bond": "C-H", "radicals_formed": "[CH2]CC(=C)C1CC1 + hydrogen atom, [H]", "bond_dissociation_enthalpy_kcal_per_mol": 101.8}
{"bond": "C-H", "radicals_formed": "C=C(CC)[C]1CC1 + hydrogen atom, [H]", "bond_dissociation_enthalpy_kcal_per_mol": 95.7}
{"bond": "C-H", "radicals_formed": "C=C(CC)C1[CH]C1 + hydrogen atom, [H]", "bond_dissociation_enthalpy_kcal_per_mol": 108.6}

### C=C(CCO)C1CC1

{"bond": "C-C", "radicals_formed": "C=[C]C1CC1 + [CH2]CO", "bond_dissociation_enthalpy_kcal_per_mol": 98.7}
{"bond": "C-C", "radicals_formed": "[CH2]C(=C)C1CC1 + [CH2]O", "bond_dissociation_enthalpy_kcal_per_mol": 75.0}
{"bond": "C-O", "radicals_formed": "[CH2]CC(=C)C1CC1 + hydroxyl radical, [OH]", "bond_dissociation_enthalpy_kcal_per_mol": 95.8}
{"bond": "C-C", "radicals_formed": "C=[C]CCO + [CH]1CC1", "bond_dissociation_enthalpy_kcal_per_mol": 107.9}
{"bond": "C-H", "radicals_formed": "[CH]=C(CCO)C1CC1 + hydrogen atom, [H]", "bond_dissociation_enthalpy_kcal_per_mol": 112.3}
{"bond": "C-H", "radicals_formed": "C=C([CH]CO)C1CC1 + hydrogen atom, [H]", "bond_dissociation_enthalpy_kcal_per_mol": 89.7}
{"bond": "C-H", "radicals_formed": "C=C(C[CH]O)C1CC1 + hydrogen atom, [H]", "bond_dissociation_enthalpy_kcal_per_mol": 94.9}
{"bond": "O-H", "radicals_formed": "C=C(CC[O])C1CC1 + hydrogen atom, [H]", "bond_dissociation_enthalpy_kcal_per_mol": 106.2}
{"bond": "C-H", "radicals_formed": "C=C(CCO)[C]1CC1 + hydrogen atom, [H]", "bond_dissociation_enthalpy_kcal_per_mol": 96.0}
{"bond": "C-H", "radicals_formed": "C=C(CCO)C1[CH]C1 + hydrogen atom, [H]", "bond_dissociation_enthalpy_kcal_per_mol": 108.5}